Isomers of C11H15ClN2S (calculated, isolated molecules, 298.15 K, ±0.2 kcal/mol)

isomer: relative enthalpy (kcal/mol)
Cl[C@@H](S[C@H]1CCCCN1)c1ccccn1: 2.1
Cl[C@@H](S[C@@H]1CCCCN1)c1ccccn1: 0.0